Arch cut from table salt, Na13Cl13, heated, 1.5 ps at each temperature, calculated

| temperature (K) | bonds left from before heating | pieces | outcome |
| --- | --- | --- | --- |
| 300 | 100% | 1 | bends but holds |
| 700 | 92% | 1 | bends but holds |
| 1100 | 89% | 1 | bends but holds |
| 1600 | 84% | 1 | rearranges |
| 2200 | 54% | 2 | loses its order and sheds a piece |

Pieces at the end of 2200 K: Na7Cl7 and Na6Cl6

Relaxed (Å):
Na (-11.27, -0.00, 0.66); Cl (-11.20, -0.01, 3.21); Na (-10.47, -0.00, 5.70); Cl (-10.24, -0.01, 8.20); Cl (-8.84, -0.01, 0.09); Na (-8.58, -0.02, 2.62); Cl (-7.72, -0.01, 5.11); Na (-7.74, -0.00, 7.95); Na (-5.13, 0.01, 5.51); Cl (-5.16, 0.01, 8.13); Cl (-2.57, -0.00, 5.22); Na (-2.58, 0.01, 7.89); Na (0.00, -0.00, 5.49); Cl (-0.01, -0.01, 8.15); Cl (2.58, -0.00, 5.24); Na (2.56, -0.00, 7.92); Na (5.13, -0.00, 5.55); Cl (5.14, -0.01, 8.17); Cl (8.85, 0.02, 0.15); Na (8.58, 0.01, 2.68); Cl (7.72, 0.02, 5.17); Na (7.73, 0.01, 8.00); Na (11.28, 0.01, 0.73); Cl (11.20, -0.01, 3.28); Na (10.46, -0.01, 5.76); Cl (10.23, -0.01, 8.26)

* * *

Boat cut from different solids and heated, 1.5 ps at each temperature

| cut from | atoms | 300 K | 700 K | 1100 K | 1600 K | 2200 K |
| --- | --- | --- | --- | --- | --- | --- |
| calcium oxide | Ca15O15 | bends but holds | bends but holds | bends but holds | bends but holds | bends but holds |
| magnesium oxide | Mg12O12 | bends but holds | bends but holds | bends but holds | loses its order and draws into a ball | loses its order and draws into a ball |
| potassium bromide | K15Br15 | bends but holds | bends but holds | bends but holds | rearranges | loses its order and draws into a ball |
| silver | Ag28 | loses its shape without heat | loses its shape without heat | loses its shape without heat | loses its shape without heat | loses its shape without heat |
| table salt | Na11Cl11 | loses its shape without heat | loses its shape without heat | loses its shape without heat | loses its shape without heat | loses its shape without heat |
| silicon | H26Si18 | holds its shape | holds its shape | holds its shape | holds its shape | holds its shape |
| copper | Cu28 | loses its shape without heat | loses its shape without heat | loses its shape without heat | loses its shape without heat | loses its shape without heat |
| silicon carbide | C14H36Si15 | holds its shape | holds its shape | holds its shape | holds its shape | holds its shape |
| lithium fluoride | Li16F16 | bends but holds | rearranges | loses its order | loses its order | loses its order |
| germanium | Ge14H22 | holds its shape | holds its shape | holds its shape | holds its shape | rearranges |
| diamond | C12H22 | holds its shape | holds its shape | holds its shape | holds its shape | bends but holds |
| cubic boron nitride | B7H22N7 | holds its shape | holds its shape | holds its shape | holds its shape | loses a piece |
| gold | Au24 | loses its shape without heat | loses its shape without heat | loses its shape without heat | loses its shape without heat | loses its shape without heat |

* * *

Bridge cut from silicon carbide, C26H72Si32, heated, 1.5 ps at each temperature

| temperature (K) | bonds left from before heating | pieces | outcome |
| --- | --- | --- | --- |
| 300 | 100% | 1 | holds its shape |
| 700 | 100% | 1 | holds its shape |
| 1100 | 100% | 1 | holds its shape |
| 1600 | 100% | 1 | holds its shape |
| 2200 | 100% | 1 | holds its shape |

* * *

Chain link cut from different solids and heated, 1.5 ps at each temperature

| cut from | atoms | 300 K | 700 K | 1100 K | 1600 K | 2200 K |
| --- | --- | --- | --- | --- | --- | --- |
| zinc sulfide | Zn29S29 | loses its shape without heat | loses its shape without heat | loses its shape without heat | loses its shape without heat | loses its shape without heat |
| zinc oxide | Zn27O27 | bends but holds | bends but holds | bends but holds | rearranges | rearranges |
| gallium nitride | Ga19N19 | bends but holds | bends but holds | bends but holds | bends but holds | bends but holds |
| silicon | H106Si89 | holds its shape | holds its shape | holds its shape | holds its shape | holds its shape |
| silicon carbide | C49H104Si47 | holds its shape | holds its shape | holds its shape | holds its shape | holds its shape |
| germanium | Ge88H104 | holds its shape | holds its shape | holds its shape | holds its shape | holds its shape |
| copper chloride | Cu21Cl21 | loses its shape without heat | loses its shape without heat | loses its shape without heat | loses its shape without heat | loses its shape without heat |

* * *

Fish cut from silicon, H42Si31, heated, 1.5 ps at each temperature

temperature (K),bonds left from before heating,pieces,outcome
300,100%,1,holds its shape
700,100%,1,holds its shape
1100,100%,1,holds its shape
1600,100%,1,holds its shape
2200,98%,1,holds its shape

* * *

Horse cut from silicon, H56Si43, heated, 1.5 ps at each temperature

temperature (K): 300, 700, 1100, 1600, 2200
bonds left from before heating: 100%, 100%, 100%, 100%, 100%
pieces: 1, 1, 1, 1, 1
outcome: holds its shape, holds its shape, holds its shape, holds its shape, bends but holds